Computed conformers (isolated molecules, atoms numbered as in the SMILES, hydrogens last, machine-learned potential, ±0.4 kJ/mol)

CS[C@H]1CCC(=O)[C@@H](c2ccccc2)C1:

| conformer | shape | ΔE (kJ/mol) |
| --- | --- | --- |
| 1 | C1-S2-C3-C4 170°; C6-C8-C9-C10 57° | 0.0 |
| 2 | C1-S2-C3-C4 68°; C6-C8-C9-C10 -125° | 0.7 |
| 3 | C1-S2-C3-C4 -63°; C6-C8-C9-C10 -124° | 2.2 |
| 4 | C1-S2-C3-C4 71°; C6-C8-C9-C10 -130° | 12.3 |
| 5 | C1-S2-C3-C4 -178°; C6-C8-C9-C10 53° | 14.0 |

OB(O)[C@H]1CCCCNCC1:

| conformer | shape | ΔE (kJ/mol) |
| --- | --- | --- |
| 1 | H12-O1-B2-O3 1°; O1-B2-O3-H13 178°; O1-B2-C4-C5 -171° | 0.0 |
| 2 | H12-O1-B2-O3 0°; O1-B2-O3-H13 179°; O1-B2-C4-C5 -25° | 7.4 |
| 3 | H12-O1-B2-O3 179°; O1-B2-O3-H13 -180°; O1-B2-C4-C5 158° | 15.1 |
| 4 | H12-O1-B2-O3 -179°; O1-B2-O3-H13 -180°; O1-B2-C4-C5 -128° | 18.2 |
| 5 | H12-O1-B2-O3 0°; O1-B2-O3-H13 0°; O1-B2-C4-C5 8° | 21.7 |

FC(F)(F)C[C@H](Cl)CCBr:

| conformer | shape | ΔE (kJ/mol) |
| --- | --- | --- |
| 1 | F1-C2-C5-C6 170°; C2-C5-C6-Cl7 -169°; C5-C6-C8-C9 -180°; C6-C8-C9-Br10 64° | 0.0 |
| 2 | F1-C2-C5-C6 -169°; C2-C5-C6-Cl7 -71°; C5-C6-C8-C9 -177°; C6-C8-C9-Br10 64° | 2.4 |
| 3 | F1-C2-C5-C6 169°; C2-C5-C6-Cl7 -171°; C5-C6-C8-C9 179°; C6-C8-C9-Br10 176° | 4.4 |
| 4 | F1-C2-C5-C6 49°; C2-C5-C6-Cl7 -176°; C5-C6-C8-C9 56°; C6-C8-C9-Br10 177° | 5.3 |
| 5 | F1-C2-C5-C6 69°; C2-C5-C6-Cl7 -73°; C5-C6-C8-C9 -177°; C6-C8-C9-Br10 176° | 6.4 |

CC(C)[C@H](C=O)/C=C/c1ccc(Cl)cc1:

| conformer | shape | ΔE (kJ/mol) |
| --- | --- | --- |
| 1 | C1-C2-C4-C5 173°; C2-C4-C5-O6 -21°; C2-C4-C7-C8 -128°; C7-C8-C9-C10 9° | 0.0 |
| 2 | C1-C2-C4-C5 71°; C2-C4-C5-O6 -116°; C2-C4-C7-C8 -100°; C7-C8-C9-C10 20° | 1.0 |
| 3 | C1-C2-C4-C5 172°; C2-C4-C5-O6 -17°; C2-C4-C7-C8 89°; C7-C8-C9-C10 -173° | 4.0 |
| 4 | C1-C2-C4-C5 -59°; C2-C4-C5-O6 -103°; C2-C4-C7-C8 -94°; C7-C8-C9-C10 15° | 6.6 |